**Vibrations, computed (gas phase, harmonic)**

**CC(=O)C[C@@H]1NC(=O)[C@H]1c1ccc([N+](=O)[O-])cc1, C12H12N2O4**

Vibrational wavenumbers, cm⁻¹: 20, 33, 42, 56, 60, 92, 106, 107, 122, 178, 198, 248, 301, 318, 355, 381, 416, 450, 471, 487, 517, 524, 543, 595, 633, 649, 695, 729, 732, 761, 818, 848, 850, 861, 872, 902, 941, 964, 983, 986, 1009, 1036, 1044, 1080, 1101, 1124, 1134, 1174, 1184, 1198, 1203, 1219, 1245, 1266, 1320, 1336, 1344, 1358, 1386, 1390, 1402, 1426, 1438, 1449, 1474, 1486, 1537, 1584, 1650, 1652, 1770, 1850, 3027, 3046, 3060, 3066, 3081, 3116, 3167, 3181, 3204, 3235, 3235, 3626
Zero-point energy: 144.0 kcal/mol
Entropy at 298.15 K (vibrations below 60 cm^-1 counted as 60): 555.3 J/(mol K)
Rotational constants (GHz): 0.911, 0.179, 0.156

**CC(=O)Nc1ccc(Oc2ccc(C(N)=O)c3cnncc23)s1, C15H12N4O3S**

Vibrational wavenumbers, cm⁻¹: 18, 22, 42, 51, 63, 67, 79, 88, 113, 146, 167, 176, 178, 210, 259, 305, 314, 340, 373, 389, 396, 411, 423, 453, 458, 472, 521, 532, 538, 555, 570, 580, 614, 624, 640, 671, 681, 713, 721, 744, 760, 768, 782, 788, 822, 832, 858, 870, 935, 954, 969, 975, 980, 1010, 1023, 1052, 1059, 1091, 1106, 1158, 1212, 1223, 1234, 1254, 1263, 1291, 1300, 1311, 1334, 1359, 1375, 1408, 1409, 1455, 1475, 1482, 1488, 1496, 1511, 1576, 1601, 1615, 1625, 1637, 1657, 1750, 1756, 3056, 3132, 3167, 3190, 3200, 3210, 3213, 3222, 3234, 3593, 3642, 3727
Zero-point energy: 160.4 kcal/mol
Entropy at 298.15 K (vibrations below 60 cm^-1 counted as 60): 626.6 J/(mol K)
Rotational constants (GHz): 0.502, 0.109, 0.098

**NS(=O)(=O)[C@@H]1CCc2cscc2C1, C8H11NO2S2**

Vibrational wavenumbers, cm⁻¹: 48, 70, 126, 155, 188, 226, 237, 274, 284, 315, 390, 425, 447, 459, 476, 521, 557, 575, 639, 648, 670, 709, 772, 784, 802, 869, 876, 881, 918, 932, 965, 1010, 1082, 1089, 1124, 1132, 1164, 1173, 1193, 1202, 1239, 1269, 1298, 1312, 1360, 1363, 1384, 1403, 1428, 1487, 1491, 1494, 1509, 1590, 1594, 3029, 3032, 3042, 3051, 3087, 3110, 3113, 3239, 3240, 3538, 3650
Zero-point energy: 118.3 kcal/mol
Entropy at 298.15 K (vibrations below 60 cm^-1 counted as 60): 452.3 J/(mol K)
Rotational constants (GHz): 1.734, 0.327, 0.295

**O=C(Oc1cc2c(CCO)cccc2s1)C1CCCNCCC1, C18H23NO3S**

Vibrational wavenumbers, cm⁻¹: 9, 21, 35, 45, 52, 78, 99, 109, 128, 148, 157, 189, 199, 221, 236, 260, 268, 290, 320, 330, 344, 360, 374, 398, 416, 434, 454, 489, 504, 516, 521, 527, 549, 567, 616, 659, 689, 718, 736, 754, 787, 792, 805, 835, 842, 849, 856, 860, 875, 882, 897, 907, 911, 948, 975, 978, 980, 1017, 1031, 1045, 1051, 1089, 1099, 1115, 1135, 1154, 1169, 1177, 1180, 1197, 1203, 1208, 1214, 1226, 1232, 1256, 1264, 1276, 1282, 1302, 1321, 1333, 1335, 1353, 1354, 1364, 1383, 1388, 1394, 1402, 1408, 1412, 1422, 1423, 1455, 1480, 1481, 1488, 1492, 1494, 1500, 1506, 1511, 1515, 1516, 1579, 1620, 1633, 1819, 2945, 2997, 3011, 3023, 3029, 3038, 3046, 3046, 3057, 3063, 3070, 3073, 3080, 3089, 3098, 3105, 3127, 3170, 3191, 3206, 3278, 3566, 3814
Zero-point energy: 243.3 kcal/mol
Entropy at 298.15 K (vibrations below 60 cm^-1 counted as 60): 638.7 J/(mol K)
Rotational constants (GHz): 0.539, 0.103, 0.093